Calculated positions (Å) and forces (kcal/mol/Å, ±0.2), a distorted molecule. Atoms in the order of the SMILES, hydrogens last

# O=C(/C=C\S)CC(F)(F)F

Energy above the relaxed shape: 87.8 kcal/mol

atom x y z Fx Fy Fz
O1 1.497 -0.023 0.882 386.0 42.3 276.6
C2 0.583 -0.134 0.380 -391.3 -89.6 -358.4
C3 0.451 0.475 -1.126 -79.5 -54.1 55.1
C4 1.271 1.387 -1.532 46.9 57.2 -33.9
S5 2.796 2.019 -0.825 -26.2 -12.9 2.8
C6 -0.571 -1.308 0.534 67.3 76.3 107.5
C7 -1.712 -0.515 1.008 -150.9 -173.5 -140.3
F8 -2.463 0.028 -0.040 38.7 11.2 17.8
F9 -2.750 -1.438 1.482 32.2 5.8 -7.8
F10 -1.588 0.223 1.922 43.3 136.4 128.7
H11 -0.452 0.160 -1.766 33.8 15.6 27.6
H12 1.005 1.869 -2.471 13.3 -1.3 -0.6
H13 2.655 1.280 0.307 10.2 12.9 -12.4
H14 -0.694 -1.950 -0.245 -11.7 -25.5 -55.8
H15 -0.171 -1.849 1.411 -12.0 -0.8 -7.1